## Bond strengths (computed, isolated molecules, 298.15 K, ±0.02 eV)

### N#CCOB(O)O

| bond | radicals formed | bond dissociation enthalpy (eV) |
| --- | --- | --- |
| C-C | [C]#N + [CH2]OB(O)O | 4.952 |
| C-O | [CH2]C#N + [O]B(O)O | 3.699 |
| B-O | N#CC[O] + O[B]O | 5.963 |
| B-O | N#CCO[B]O + hydroxyl radical ([OH]) | 6.477 |
| C-H | N#C[CH]OB(O)O + hydrogen atom ([H]) | 3.842 |
| O-H | N#CCOB([O])O + hydrogen atom ([H]) | 5.241 |

### NCCOB(O)O

| bond | radicals formed | bond dissociation enthalpy (eV) |
| --- | --- | --- |
| C-N | amino radical ([NH2]) + [CH2]COB(O)O | 3.771 |
| C-C | [CH2]N + [CH2]OB(O)O | 3.536 |
| C-O | [CH2]CN + [O]B(O)O | 4.243 |
| B-O | NCC[O] + O[B]O | 5.892 |
| B-O | NCCO[B]O + hydroxyl radical ([OH]) | 6.482 |
| N-H | [NH]CCOB(O)O + hydrogen atom ([H]) | 4.377 |
| C-H | N[CH]COB(O)O + hydrogen atom ([H]) | 3.939 |
| C-H | NC[CH]OB(O)O + hydrogen atom ([H]) | 4.207 |
| O-H | NCCOB([O])O + hydrogen atom ([H]) | 5.187 |

### NCOB(O)O

| bond | radicals formed | bond dissociation enthalpy (eV) |
| --- | --- | --- |
| C-N | amino radical ([NH2]) + [CH2]OB(O)O | 3.920 |
| C-O | [CH2]N + [O]B(O)O | 4.159 |
| B-O | NC[O] + O[B]O | 5.916 |
| B-O | NCO[B]O + hydroxyl radical ([OH]) | 6.446 |
| N-H | [NH]COB(O)O + hydrogen atom ([H]) | 4.490 |
| C-H | N[CH]OB(O)O + hydrogen atom ([H]) | 4.187 |
| O-H | NCOB([O])O + hydrogen atom ([H]) | 5.197 |

### O=C(O)CCOB(O)O

| bond | radicals formed | bond dissociation enthalpy (eV) |
| --- | --- | --- |
| C-O | O=[C]CCOB(O)O + hydroxyl radical ([OH]) | 4.752 |
| C-C | O=[C]O + [CH2]COB(O)O | 4.051 |
| C-C | [CH2]C(=O)O + [CH2]OB(O)O | 3.661 |
| C-O | [CH2]CC(=O)O + [O]B(O)O | 4.192 |
| B-O | [O]CCC(=O)O + O[B]O | 5.910 |
| B-O | O=C(O)CCO[B]O + hydroxyl radical ([OH]) | 6.456 |
| O-H | [O]C(=O)CCOB(O)O + hydrogen atom ([H]) | 4.762 |
| C-H | O=C(O)[CH]COB(O)O + hydrogen atom ([H]) | 4.157 |
| C-H | O=C(O)C[CH]OB(O)O + hydrogen atom ([H]) | 4.224 |
| O-H | [O]B(O)OCCC(=O)O + hydrogen atom ([H]) | 5.187 |

### O=[N+]([O-])COB(O)O

| bond | radicals formed | bond dissociation enthalpy (eV) |
| --- | --- | --- |
| C-O | [CH2][N+](=O)[O-] + [O]B(O)O | 4.239 |
| B-O | [O]C[N+](=O)[O-] + O[B]O | 5.974 |
| B-O | O=[N+]([O-])CO[B]O + hydroxyl radical ([OH]) | 6.516 |
| C-H | O=[N+]([O-])[CH]OB(O)O + hydrogen atom ([H]) | 4.139 |
| O-H | [O]B(O)OC[N+](=O)[O-] + hydrogen atom ([H]) | 5.251 |
| C-N | O=[N+][O-] + [CH2]OB(O)O | 2.610 |

### OB(O)OCBr

| bond | radicals formed | bond dissociation enthalpy (eV) |
| --- | --- | --- |
| B-O | hydroxyl radical ([OH]) + O[B]OCBr | 6.479 |
| B-O | O[B]O + [O]CBr | 5.818 |
| C-O | [O]B(O)O + [CH2]Br | 4.160 |
| C-Br | [CH2]OB(O)O + bromine atom ([Br]) | 2.968 |
| O-H | [O]B(O)OCBr + hydrogen atom ([H]) | 5.235 |
| C-H | OB(O)O[CH]Br + hydrogen atom ([H]) | 4.259 |

### OB(O)OCC(F)(F)F

| bond | radicals formed | bond dissociation enthalpy (eV) |
| --- | --- | --- |
| B-O | hydroxyl radical ([OH]) + O[B]OCC(F)(F)F | 6.476 |
| B-O | O[B]O + [O]CC(F)(F)F | 5.963 |
| C-O | [O]B(O)O + [CH2]C(F)(F)F | 4.205 |
| C-C | [CH2]OB(O)O + F[C](F)F | 4.192 |
| C-F | OB(O)OC[C](F)F + fluorine atom ([F]) | 5.528 |
| O-H | [O]B(O)OCC(F)(F)F + hydrogen atom ([H]) | 5.236 |
| C-H | OB(O)O[CH]C(F)(F)F + hydrogen atom ([H]) | 4.261 |

### OB(O)OCC1CO1

| bond | radicals formed | bond dissociation enthalpy (eV) |
| --- | --- | --- |
| B-O | hydroxyl radical ([OH]) + O[B]OCC1CO1 | 6.493 |
| B-O | O[B]O + [O]CC1CO1 | 5.927 |
| C-O | [O]B(O)O + [CH2]C1CO1 | 4.074 |
| C-C | [CH2]OB(O)O + [CH]1CO1 | 4.073 |
| O-H | [O]B(O)OCC1CO1 + hydrogen atom ([H]) | 5.157 |
| C-H | OB(O)O[CH]C1CO1 + hydrogen atom ([H]) | 4.113 |
| C-H | OB(O)OC[C]1CO1 + hydrogen atom ([H]) | 4.537 |
| C-H | OB(O)OCC1[CH]O1 + hydrogen atom ([H]) | 4.516 |